## Heats of reaction (calculated, isolated molecules, 298.15 K, ±4 kJ/mol)

reaction: type | heat of reaction (kJ/mol)
Cc1cc(Cl)nc(C#N)c1SCC(=O)OC(O)Cl + water, O -> Cc1cc(Cl)nc(C(N)=O)c1SCC(=O)OC(O)Cl: addition of water to the C≡N bond | -91
Cc1cc(Cl)nc(C#N)c1SCC(=O)OC(O)Cl + water, O -> Cc1cc(Cl)nc(C#N)c1SCC(=O)OC(O)O + hydrogen chloride, Cl: exchange of chlorine for hydroxyl | -27